Conformers (computed, isolated molecules, atoms numbered as in the SMILES, hydrogens last, ±0.4 kJ/mol):

C[Si](C)(C)CO[C@H]1CNCSC1

{"conformer": "1", "shape": "C1-Si2-C5-O6 175°; Si2-C5-O6-C7 178°; C5-O6-C7-C8 72°; O6 on C7 axial", "energy_above_the_lowest_kj_per_mol": 0.0}
{"conformer": "2", "shape": "C1-Si2-C5-O6 58°; Si2-C5-O6-C7 -179°; C5-O6-C7-C8 160°; O6 on C7 equatorial", "energy_above_the_lowest_kj_per_mol": 6.8}
{"conformer": "3", "shape": "C1-Si2-C5-O6 59°; Si2-C5-O6-C7 105°; C5-O6-C7-C8 80°; O6 on C7 axial", "energy_above_the_lowest_kj_per_mol": 9.1}
{"conformer": "4", "shape": "C1-Si2-C5-O6 -179°; Si2-C5-O6-C7 -104°; C5-O6-C7-C8 158°; O6 on C7 equatorial", "energy_above_the_lowest_kj_per_mol": 14.1}
{"conformer": "5", "shape": "C1-Si2-C5-O6 177°; Si2-C5-O6-C7 -180°; C5-O6-C7-C8 159°", "energy_above_the_lowest_kj_per_mol": 16.0}

C[Si](C)(C)CO/N=C/c1cn[nH]c1F

{"conformer": "1", "shape": "C1-Si2-C5-O6 61°; Si2-C5-O6-N7 -180°; C5-O6-N7-C8 179°; N7-C8-C9-C10 1°", "energy_above_the_lowest_kj_per_mol": 0.0}
{"conformer": "2", "shape": "C1-Si2-C5-O6 -157°; Si2-C5-O6-N7 -52°; C5-O6-N7-C8 -176°; N7-C8-C9-C10 -4°", "energy_above_the_lowest_kj_per_mol": 2.8}
{"conformer": "3", "shape": "C1-Si2-C5-O6 60°; Si2-C5-O6-N7 180°; C5-O6-N7-C8 180°; N7-C8-C9-C10 -180°", "energy_above_the_lowest_kj_per_mol": 3.7}

C[Si](C)(C)COc1ccccc1

{"conformer": "1", "shape": "C1-Si2-C5-O6 -180°; Si2-C5-O6-C7 180°; C5-O6-C7-C8 -180°", "energy_above_the_lowest_kj_per_mol": 0.0}
{"conformer": "2", "shape": "C1-Si2-C5-O6 67°; Si2-C5-O6-C7 -89°; C5-O6-C7-C8 179°", "energy_above_the_lowest_kj_per_mol": 8.2}

C[Si](C)(C)COc1nc([Si](C)(C)CS)ncc1C(F)(F)F

{"conformer": "1", "shape": "C1-Si2-C5-O6 179°; Si2-C5-O6-C7 -176°; C5-O6-C7-N8 1°; N8-C9-Si10-C11 -104°; C9-Si10-C13-S14 -68°", "energy_above_the_lowest_kj_per_mol": 0.0}
{"conformer": "2", "shape": "C1-Si2-C5-O6 -65°; Si2-C5-O6-C7 -92°; C5-O6-C7-N8 -5°; N8-C9-Si10-C11 6°; C9-Si10-C13-S14 69°", "energy_above_the_lowest_kj_per_mol": 2.7}
{"conformer": "3", "shape": "C1-Si2-C5-O6 61°; Si2-C5-O6-C7 -179°; C5-O6-C7-N8 0°; N8-C9-Si10-C11 -170°; C9-Si10-C13-S14 179°", "energy_above_the_lowest_kj_per_mol": 3.6}
{"conformer": "4", "shape": "C1-Si2-C5-O6 59°; Si2-C5-O6-C7 -95°; C5-O6-C7-N8 -5°; N8-C9-Si10-C11 -166°; C9-Si10-C13-S14 180°", "energy_above_the_lowest_kj_per_mol": 4.7}
{"conformer": "5", "shape": "C1-Si2-C5-O6 -58°; Si2-C5-O6-C7 -176°; C5-O6-C7-N8 -2°; N8-C9-Si10-C11 -86°; C9-Si10-C13-S14 67°", "energy_above_the_lowest_kj_per_mol": 4.8}

C[Si](C)(C)COc1nnno1

{"conformer": "1", "shape": "C1-Si2-C5-O6 -60°; Si2-C5-O6-C7 -180°; C5-O6-C7-N8 0°", "energy_above_the_lowest_kj_per_mol": 0.0}
{"conformer": "2", "shape": "C1-Si2-C5-O6 178°; Si2-C5-O6-C7 -94°; C5-O6-C7-N8 -3°", "energy_above_the_lowest_kj_per_mol": 0.9}
{"conformer": "3", "shape": "C1-Si2-C5-O6 -180°; Si2-C5-O6-C7 180°; C5-O6-C7-N8 -180°", "energy_above_the_lowest_kj_per_mol": 9.5}
{"conformer": "4", "shape": "C1-Si2-C5-O6 59°; Si2-C5-O6-C7 -88°; C5-O6-C7-N8 170°", "energy_above_the_lowest_kj_per_mol": 11.1}

C[Si](C)(C)COc1onnc1N

{"conformer": "1", "shape": "C1-Si2-C5-O6 -59°; Si2-C5-O6-C7 -180°; C5-O6-C7-O8 1°; N10-C11-N12-H24 61°", "energy_above_the_lowest_kj_per_mol": 0.0}
{"conformer": "2", "shape": "C1-Si2-C5-O6 -180°; Si2-C5-O6-C7 -178°; C5-O6-C7-O8 180°; N10-C11-N12-H24 -59°", "energy_above_the_lowest_kj_per_mol": 1.2}
{"conformer": "3", "shape": "C1-Si2-C5-O6 -178°; Si2-C5-O6-C7 86°; C5-O6-C7-O8 14°; N10-C11-N12-H24 72°", "energy_above_the_lowest_kj_per_mol": 1.6}